Relaxed molecules: calculated positions (Å); atoms in the order of the SMILES, hydrogens last

**C=C(C#CC)/C=C\C**

Bonds of each atom but hydrogen, with their lengths:
C1: C2 1.35, H9 1.08, H10 1.08
C2: C1 1.35, C3 1.44, C6 1.46
C3: C2 1.44, C4 1.20
C4: C3 1.20, C5 1.47
C5: C4 1.47, H11 1.09, H12 1.10, H13 1.08
C6: C2 1.46, C7 1.35, H14 1.09
C7: C6 1.35, C8 1.49, H15 1.08
C8: C7 1.49, H16 1.09, H17 1.10, H18 1.09

Angles: C1–C2–C3 118°, C1–C2–C6 119°, C3–C2–C6 123°, C2–C3–C4 178°, C3–C4–C5 178°, C2–C6–C7 131°, C6–C7–C8 130°

C6=C7 Z: C2 and C8 on the same side

C1: at (0.42, 2.52, -0.94)
C2: at (0.15, 1.21, -0.73)
C3: at (0.27, 0.70, 0.61)
C4: at (0.39, 0.31, 1.74)
C5: at (0.52, -0.20, 3.11)
C6: at (-0.27, 0.38, -1.86)
C7: at (-0.58, -0.93, -1.93)
C8: at (-0.59, -1.97, -0.86)
H9: at (0.33, 2.94, -1.93)
H10: at (0.73, 3.16, -0.13)
H11: at (0.50, -1.29, 3.11)
H12: at (-0.31, 0.16, 3.73)
H13: at (1.45, 0.13, 3.56)
H14: at (-0.34, 0.94, -2.79)
H15: at (-0.87, -1.28, -2.91)
H16: at (-0.27, -1.59, 0.11)
H17: at (-1.60, -2.39, -0.75)
H18: at (0.06, -2.80, -1.14)

**CC(=O)O[C@H](O)CCC(=O)O**

Bonds of each atom but hydrogen, with their lengths:
C1: C2 1.49, H12 1.09, H13 1.09, H14 1.09
C2: C1 1.49, O3 1.21, O4 1.35
O3: C2 1.21
O4: C2 1.35, C5 1.45
C5: O4 1.45, O6 1.38, C7 1.51, H15 1.08
O6: C5 1.38, H16 0.97
C7: C5 1.51, C8 1.52, H17 1.09, H18 1.09
C8: C7 1.52, C9 1.49, H19 1.09, H20 1.09
C9: C8 1.49, O10 1.21, O11 1.36
O10: C9 1.21
O11: C9 1.36, H21 0.96

Angles: C1–C2–O3 126°, C1–C2–O4 112°, O3–C2–O4 123°, C2–O4–C5 114°, O4–C5–O6 111°, O4–C5–C7 107°, O6–C5–C7 110°, C5–C7–C8 112°, C7–C8–C9 112°, C8–C9–O10 126°, C8–C9–O11 111°, O10–C9–O11 122°

C5 [C@H]: H15, O6, C7 anticlockwise seen from O4

C1: at (-1.81, -2.80, -0.89)
C2: at (-0.40, -2.35, -0.70)
O3: at (0.57, -3.07, -0.66)
O4: at (-0.32, -1.01, -0.56)
C5: at (1.03, -0.51, -0.40)
O6: at (1.59, -0.95, 0.78)
C7: at (0.93, 1.00, -0.38)
C8: at (0.14, 1.51, 0.81)
C9: at (0.06, 3.00, 0.82)
O10: at (0.55, 3.75, 0.01)
O11: at (-0.64, 3.45, 1.89)
H12: at (-2.39, -2.57, 0.00)
H13: at (-2.26, -2.26, -1.72)
H14: at (-1.83, -3.87, -1.08)
H15: at (1.59, -0.86, -1.26)
H16: at (1.75, -1.90, 0.67)
H17: at (1.94, 1.40, -0.36)
H18: at (0.47, 1.33, -1.31)
H19: at (0.58, 1.18, 1.75)
H20: at (-0.88, 1.12, 0.80)
H21: at (-0.64, 4.41, 1.82)

**CCCC(=O)[C@H](O)[S@@](C)=O**

Bonds of each atom but hydrogen, with their lengths:
C1: C2 1.52, H11 1.09, H12 1.08, H13 1.09
C2: C1 1.52, C3 1.52, H14 1.09, H15 1.09
C3: C2 1.52, C4 1.50, H16 1.09, H17 1.10
C4: C3 1.50, O5 1.21, C6 1.52
O5: C4 1.21
C6: C4 1.52, O7 1.39, S8 1.86, H18 1.09
O7: C6 1.39, H19 0.97
S8: C6 1.86, C9 1.80, O10 1.48
C9: S8 1.80, H20 1.08, H21 1.09, H22 1.09
O10: S8 1.48

Angles: C1–C2–C3 112°, C2–C3–C4 113°, C3–C4–O5 125°, C3–C4–C6 118°, O5–C4–C6 117°, C4–C6–O7 111°, C4–C6–S8 108°, O7–C6–S8 108°, C6–S8–C9 94°, C6–S8–O10 108°, C9–S8–O10 107°

C6 [C@H]: H18, O7, S8 anticlockwise seen from C4

C1: at (1.14, -1.34, -2.27)
C2: at (-0.32, -1.66, -2.00)
C3: at (-0.77, -1.16, -0.64)
C4: at (-0.82, 0.34, -0.55)
O5: at (-0.93, 1.08, -1.50)
C6: at (-0.75, 0.98, 0.83)
O7: at (-1.10, 2.32, 0.77)
S8: at (1.01, 0.86, 1.43)
C9: at (0.66, 1.64, 3.01)
O10: at (1.29, -0.57, 1.71)
H11: at (1.47, -1.76, -3.22)
H12: at (1.31, -0.27, -2.30)
H13: at (1.78, -1.76, -1.49)
H14: at (-0.48, -2.74, -2.04)
H15: at (-0.95, -1.22, -2.78)
H16: at (-0.13, -1.53, 0.16)
H17: at (-1.79, -1.50, -0.40)
H18: at (-1.35, 0.43, 1.56)
H19: at (-1.11, 2.53, -0.18)
H20: at (0.24, 2.62, 2.84)
H21: at (1.61, 1.71, 3.53)
H22: at (-0.02, 0.99, 3.56)

**N#Cc1ccc([C@H](O)/C=C\C(=O)S)cc1**

Bonds of each atom but hydrogen, with their lengths:
N1: C2 1.16
C2: N1 1.16, C3 1.44
C3: C2 1.44, C4 1.39, C15 1.39
C4: C3 1.39, C5 1.39, H16 1.08
C5: C4 1.39, C6 1.40, H17 1.07
C6: C5 1.40, C7 1.50, C14 1.40
C7: C6 1.50, O8 1.42, C9 1.52, H18 1.10
O8: C7 1.42, H19 0.96
C9: C7 1.52, C10 1.34, H20 1.08
C10: C9 1.34, C11 1.48, H21 1.09
C11: C10 1.48, O12 1.22, S13 1.78
O12: C11 1.22
S13: C11 1.78, H22 1.34
C14: C6 1.40, C15 1.39, H23 1.08
C15: C3 1.39, C14 1.39, H24 1.09

Angles: N1–C2–C3 180°, C2–C3–C4 120°, C2–C3–C15 120°, C4–C3–C15 120°, C3–C4–C5 120°, C4–C5–C6 120°, C5–C6–C7 122°, C5–C6–C14 120°, C7–C6–C14 119°, C6–C7–O8 109°, C6–C7–C9 111°, O8–C7–C9 111°, C7–C9–C10 125°, C9–C10–C11 124°, C10–C11–O12 125°, C10–C11–S13 113°, O12–C11–S13 123°, C6–C14–C15 120°, C3–C15–C14 120°

C7 [C@H]: H18, O8, C9 anticlockwise seen from C6
C9=C10 Z: C7 and C11 on the same side

N1: at (3.73, -3.08, -3.63)
C2: at (3.08, -2.47, -2.89)
C3: at (2.27, -1.72, -1.97)
C4: at (2.47, -1.85, -0.60)
C5: at (1.69, -1.12, 0.29)
C6: at (0.70, -0.26, -0.19)
C7: at (-0.17, 0.53, 0.74)
O8: at (0.28, 0.35, 2.07)
C9: at (-1.63, 0.12, 0.60)
C10: at (-2.67, 0.80, 1.09)
C11: at (-2.55, 2.06, 1.85)
O12: at (-1.52, 2.47, 2.35)
S13: at (-4.09, 2.94, 1.96)
C14: at (0.50, -0.14, -1.57)
C15: at (1.28, -0.87, -2.46)
H16: at (3.24, -2.51, -0.23)
H17: at (1.84, -1.20, 1.35)
H18: at (-0.09, 1.59, 0.47)
H19: at (-0.15, 1.04, 2.58)
H20: at (-1.82, -0.80, 0.06)
H21: at (-3.68, 0.43, 0.93)
H22: at (-3.56, 3.94, 2.68)
H23: at (-0.26, 0.52, -1.95)
H24: at (1.13, -0.77, -3.53)